## Computed acidities (isolated molecules, 298.15 K, ±0.4 kcal/mol)

### CC(=O)OC=CN

ion formed,atom,deprotonation enthalpy (kcal/mol)
[CH2-]C(=O)OC=CN,C,365.4
CC(=O)OC=C[NH-],N,367.0

### CC(C)(C)C=CN

ion formed,atom,deprotonation enthalpy (kcal/mol)
CC(C)(C)C=C[NH-],N,372.2

### COCC=CN

ion formed,atom,deprotonation enthalpy (kcal/mol)
COCC=C[NH-],N,368.1

### CP(C)C=CN

ion formed,atom,deprotonation enthalpy (kcal/mol)
CP(C)C=C[NH-],N,362.2